# Bond dissociation enthalpies, calculated (isolated molecules, 298.15 K, ±3 kJ/mol)

## COCC(=O)C=CCCc1ccccc1

| bond | radicals formed | bond dissociation enthalpy (kJ/mol) |
| --- | --- | --- |
| C-H | COCC(=O)C=CCCc1cc[c]cc1 + [H] | 473 |
| C-H | COCC(=O)C=CCCc1[c]cccc1 + [H] | 469 |
| C-H | COCC(=O)C=CCCc1c[c]ccc1 + [H] | 467 |
| C-H | COCC(=O)[C]=CCCc1ccccc1 + [H] | 455 |
| C-H | COCC(=O)C=[C]CCc1ccccc1 + [H] | 445 |
| C-C | [CH2]CC=CC(=O)COC + [c]1ccccc1 | 434 |
| C-C | [CH]=CC(=O)COC + [CH2]Cc1ccccc1 | 430 |
| C-C | COC[C]=O + [CH]=CCCc1ccccc1 | 405 |
| C-H | [CH2]OCC(=O)C=CCCc1ccccc1 + [H] | 405 |
| C-H | COCC(=O)C=CC[CH]c1ccccc1 + [H] | 367 |
| C-H | CO[CH]C(=O)C=CCCc1ccccc1 + [H] | 352 |
| C-O | [CH3] + [O]CC(=O)C=CCCc1ccccc1 | 347 |
| C-H | COCC(=O)C=C[CH]Cc1ccccc1 + [H] | 343 |
| C-O | C[O] + [CH2]C(=O)C=CCCc1ccccc1 | 330 |
| C-C | [CH2]OC + O=[C]C=CCCc1ccccc1 | 328 |
| C-C | [CH2]C=CC(=O)COC + [CH2]c1ccccc1 | 251 |

## CCOc1ncc2ccc(C)cc2c1B(O)O

| bond | radicals formed | bond dissociation enthalpy (kJ/mol) |
| --- | --- | --- |
| B-O | CCOc1ncc2ccc(C)cc2c1[B]O + [OH] | 622 |
| C-B | CCOc1[c]c2cc(C)ccc2cn1 + O[B]O | 515 |
| O-H | CCOc1ncc2ccc(C)cc2c1B([O])O + [H] | 482 |
| C-H | CCOc1ncc2[c]cc(C)cc2c1B(O)O + [H] | 473 |
| C-H | CCOc1ncc2c[c]c(C)cc2c1B(O)O + [H] | 472 |
| C-H | CCOc1ncc2ccc(C)[c]c2c1B(O)O + [H] | 472 |
| C-H | CCOc1n[c]c2ccc(C)cc2c1B(O)O + [H] | 446 |
| C-O | CC[O] + Cc1ccc2cn[c]c(B(O)O)c2c1 | 439 |
| C-C | CCOc1ncc2cc[c]cc2c1B(O)O + [CH3] | 433 |
| C-H | [CH2]COc1ncc2ccc(C)cc2c1B(O)O + [H] | 432 |
| C-H | C[CH]Oc1ncc2ccc(C)cc2c1B(O)O + [H] | 409 |
| C-C | [CH3] + [CH2]Oc1ncc2ccc(C)cc2c1B(O)O | 377 |
| C-H | [CH2]c1ccc2cnc(OCC)c(B(O)O)c2c1 + [H] | 374 |
| C-O | [CH2]C + Cc1ccc2cnc([O])c(B(O)O)c2c1 | 280 |

## CSCNCS

| bond | radicals formed | bond dissociation enthalpy (kJ/mol) |
| --- | --- | --- |
| N-H | CSC[N]CS + [H] | 405 |
| C-H | [CH2]SCNCS + [H] | 397 |
| C-H | CS[CH]NCS + [H] | 382 |
| C-H | CSCN[CH]S + [H] | 378 |
| S-H | CSCNC[S] + [H] | 352 |
| C-N | CSC[NH] + [CH2]S | 329 |
| C-N | [CH2]SC + [NH]CS | 323 |
| C-S | [CH3] + [S]CNCS | 311 |
| C-S | [CH2]NCSC + [SH] | 291 |
| C-S | C[S] + [CH2]NCS | 279 |